Distorted molecules: calculated positions (Å) and forces (eV/Å, ±0.009); atoms in the order of the SMILES, hydrogens last

**C[Si](C)(C)[C@H]1CC[C@H](CCl)C1=O**

Energy above the relaxed shape: 1.143 eV

29
positions, forces
C 2.414 -0.773 1.724 2.494 -1.417 -0.049
Si 0.692 -0.960 1.218 -1.725 -0.169 0.853
C 0.506 -2.308 -0.014 -0.557 -1.358 -1.691
C -0.368 -1.356 2.731 -0.209 -3.303 -1.975
C 0.075 0.655 0.486 0.118 -1.004 -2.210
C 0.983 1.197 -0.643 2.650 0.538 1.297
C 0.086 1.862 -1.659 -1.110 0.900 1.683
C -1.093 0.872 -1.615 -1.607 0.961 -4.271
C -2.435 1.379 -2.216 0.585 1.252 0.538
Cl -2.283 1.828 -3.947 0.241 -0.027 0.097
C -1.250 0.476 -0.274 -2.147 -0.735 6.428
O -2.308 0.175 0.356 2.400 0.579 -2.347
H 2.849 -1.683 2.254 -0.730 0.730 -0.892
H 2.579 -0.024 2.463 -0.068 0.983 0.385
H 3.095 -0.570 0.858 -0.483 -0.078 0.676
H 0.867 -3.268 0.412 0.047 0.549 -0.210
H 1.067 -2.134 -0.977 -0.398 -0.169 0.970
H -0.557 -2.557 -0.331 1.066 0.621 0.501
H -0.303 -0.598 3.418 0.383 1.594 2.062
H -1.433 -1.421 2.447 0.427 -0.003 -0.050
H -0.080 -2.401 3.139 -0.337 1.819 -0.319
H -0.072 1.371 1.249 -0.259 0.825 0.875
H 1.798 1.876 -0.200 -1.191 -0.764 -0.741
H 1.571 0.384 -1.139 -0.585 0.410 0.309
H 0.587 1.995 -2.585 0.006 0.029 -0.981
H -0.263 2.895 -1.277 0.415 -1.533 -0.575
H -0.868 -0.037 -2.160 0.545 -0.335 -0.354
H -2.650 2.329 -1.669 -0.283 -0.813 -0.511
H -3.281 0.697 -2.204 0.311 -0.083 0.501

**CN(C[N+](=O)[O-])C(=O)Cc1ccc(F)cc1**

Energy above the relaxed shape: 9.170 eV

27
positions, forces
C 0.867 1.562 0.114 -2.820 3.641 -3.608
N 0.532 1.218 -1.308 5.447 -7.044 8.459
C 0.026 2.066 -2.008 -5.912 9.229 -6.357
N -1.533 2.098 -1.870 -5.891 0.380 2.324
O -2.067 1.471 -0.915 2.037 -0.218 -0.870
O -2.310 2.828 -2.517 2.412 -0.320 -0.645
C 0.644 -0.170 -1.779 8.033 6.405 21.048
O 0.272 -0.331 -2.738 -7.269 -6.076 -20.119
C 1.425 -0.972 -0.592 -3.614 -4.055 -8.704
C 0.572 -1.257 0.480 -4.599 -3.377 0.249
C 1.147 -1.610 1.616 -3.267 0.117 3.169
C 0.278 -1.887 2.828 9.024 -0.933 0.826
C -0.942 -1.780 2.748 -12.280 -0.772 -2.125
F -1.855 -2.160 3.844 2.202 1.096 -2.240
C -1.815 -1.662 1.275 3.593 -1.140 5.480
C -1.024 -1.710 0.226 4.770 2.901 2.107
H 0.058 1.587 0.804 -0.598 -0.995 0.540
H 1.751 1.180 0.351 3.149 -1.744 1.569
H 1.036 2.615 -0.093 0.476 0.459 0.865
H -0.015 1.914 -3.053 0.877 -0.414 -1.361
H 0.094 3.220 -1.885 0.985 -1.894 0.267
H 2.246 -0.454 -0.347 3.380 1.148 0.472
H 1.512 -2.051 -1.423 0.653 2.696 2.853
H 2.159 -1.505 1.789 1.969 0.167 0.215
H 0.760 -2.215 3.796 -0.567 0.546 -1.265
H -2.843 -1.838 1.338 -1.303 0.077 0.020
H -1.453 -1.396 -0.636 -0.884 0.120 -3.171

**FC(F)/C=C\C=C\c1cccs1**

Energy above the relaxed shape: 0.476 eV

20
positions, forces
F -1.752 2.786 3.292 -0.966 0.703 0.611
C -0.639 2.112 3.029 0.921 -1.052 -1.989
F 0.183 2.184 4.095 -0.036 -0.063 0.542
C 0.055 2.739 1.843 0.042 -1.787 -2.089
C 0.338 2.090 0.637 -0.195 2.022 2.243
C 0.079 0.748 0.309 -0.920 -2.801 0.699
C 0.419 0.180 -0.883 -0.120 1.499 1.000
C 0.187 -1.166 -1.254 0.391 -0.776 -1.171
C 0.543 -1.711 -2.478 0.497 0.792 -1.031
C 0.219 -3.075 -2.672 -1.281 1.855 4.133
C -0.416 -3.536 -1.521 0.221 -0.954 -0.590
S -0.550 -2.358 -0.275 -0.160 -0.481 -0.227
H -0.931 1.050 2.836 0.404 0.764 0.401
H 0.280 3.780 1.887 0.127 0.532 0.357
H 0.835 2.675 -0.134 -0.100 0.044 0.116
H -0.423 0.055 1.079 0.781 1.216 -1.158
H 0.885 0.853 -1.599 0.029 -0.348 -0.175
H 1.019 -1.091 -3.262 -0.308 -0.416 0.646
H 0.371 -3.638 -3.499 0.515 -1.517 -2.359
H -0.769 -4.566 -1.358 0.157 0.770 0.038

**O=C1NC(=O)[C@@H](Cl)[C@H]1[SiH3]**

Energy above the relaxed shape: 4.427 eV

15
positions, forces
O 0.099 1.257 -2.068 1.044 -2.129 6.703
C 0.344 0.849 -0.577 -3.462 3.996 -20.432
N 0.540 1.833 0.111 1.383 3.260 6.629
C 0.725 1.249 1.347 0.597 0.721 3.057
O 1.039 1.810 2.360 -0.024 -0.150 -0.113
C 0.434 -0.244 1.169 0.192 -1.346 1.758
Cl -1.077 -0.584 2.064 0.027 0.046 0.023
C 0.314 -0.454 -0.339 0.506 -4.588 3.334
Si -1.104 -1.517 -1.020 -0.282 0.300 -0.542
H 0.614 2.828 -0.037 -0.169 -0.218 -0.771
H 1.208 -0.838 1.640 0.028 0.058 0.150
H 1.233 -0.917 -0.711 -0.042 0.036 -0.035
H -1.122 -2.788 -0.277 0.112 0.052 0.084
H -0.807 -1.772 -2.438 0.038 -0.026 0.092
H -2.384 -0.807 -0.883 0.052 -0.011 0.063

**N#Cc1ccc(CC(=O)SCS)cc1**

Energy above the relaxed shape: 11.672 eV

23
positions, forces
N -0.661 -3.892 -3.918 0.639 4.598 6.313
C -0.449 -3.133 -2.928 1.809 -3.427 -6.677
C 0.464 -2.252 -2.111 -3.863 -0.437 0.577
C 0.165 -2.404 -0.793 0.327 -6.564 3.937
C 0.556 -1.785 0.320 2.957 8.132 1.591
C 1.128 -0.365 -0.124 -2.118 -6.552 4.102
C 1.480 0.663 0.790 2.689 -0.866 5.405
C 0.311 1.617 1.024 1.780 -7.350 6.291
O 0.071 2.570 0.501 -1.599 7.411 -5.100
S -0.682 1.154 2.552 -0.109 1.164 -1.331
C -1.864 2.576 2.333 -5.054 -6.777 4.737
S -3.368 2.116 1.222 4.768 2.213 -1.956
C 1.019 -0.245 -1.429 9.092 21.466 15.147
C 0.783 -0.894 -2.296 -6.354 -17.888 -19.503
H 0.000 -3.383 -0.314 -1.256 -0.660 -1.623
H 0.504 -1.966 1.469 -0.258 -0.279 -2.547
H 1.795 -0.018 1.958 -1.481 2.119 -3.074
H 2.485 1.165 0.762 -1.193 -0.053 -0.967
H -2.429 2.496 3.554 1.549 0.323 -3.508
H -1.401 3.442 2.388 1.889 4.229 -0.806
H -2.275 2.548 0.023 -2.822 -1.107 2.185
H 1.532 0.840 -1.712 -1.696 -1.895 0.345
H 0.514 -0.748 -3.252 0.303 2.199 -3.537

**C[S@](=O)[C@@H](C=O)/C=C/C1CC1**

Energy above the relaxed shape: 4.980 eV

23
positions, forces
C 2.932 0.734 2.557 -4.227 -3.726 -4.057
S 2.249 1.035 0.925 -1.091 2.981 -0.460
O 1.982 2.606 0.911 0.243 -3.810 -0.034
C 0.602 0.087 1.190 -2.375 8.404 -1.683
C 0.017 0.777 2.466 -0.958 6.165 -8.162
O -0.066 0.288 3.467 -0.380 -4.144 7.856
C -0.361 0.431 -0.063 4.217 0.062 5.379
C -0.694 -0.506 -0.831 -3.474 0.639 -5.585
C -1.537 -0.294 -2.085 -0.374 1.837 2.055
C -2.599 -1.350 -2.355 0.717 2.798 -0.706
C -1.526 -1.212 -3.245 6.784 -4.336 1.175
H 2.966 -0.304 2.588 -0.238 -2.114 0.551
H 2.296 1.115 3.181 -2.739 2.448 4.000
H 3.823 0.985 2.436 7.573 3.132 -0.098
H 0.740 -0.852 1.388 1.043 -5.469 0.785
H -0.453 1.995 2.347 1.375 -2.922 -0.315
H -0.483 1.422 -0.247 -0.592 2.746 -0.362
H -0.478 -1.451 -0.682 1.228 -4.600 1.000
H -1.818 0.816 -2.179 0.272 -1.931 -0.351
H -3.450 -1.064 -2.764 -3.928 2.097 -1.532
H -2.846 -2.101 -1.772 0.146 -3.828 2.920
H -0.648 -2.118 -3.169 -2.216 2.403 0.187
H -1.344 -0.893 -4.194 -1.007 1.172 -2.560

**NC(=O)[C@H]1CCC=C1C1CC1**

Energy above the relaxed shape: 0.613 eV

24
positions, forces
N -1.694 0.531 -1.461 0.002 -0.003 -0.019
C -1.214 -0.713 -1.192 -0.023 0.012 0.006
O -1.822 -1.726 -1.484 0.003 -0.004 0.002
C 0.181 -0.761 -0.580 0.013 0.003 0.008
C 1.258 -0.558 -1.672 0.009 0.005 -0.017
C 1.638 0.932 -1.600 0.014 -0.007 0.022
C 1.242 1.303 -0.197 -0.011 -0.020 0.025
C 0.468 0.373 0.382 -0.297 -0.030 -0.085
C -0.088 0.428 1.743 -0.963 -0.180 0.977
C -0.052 -0.800 2.626 -1.140 0.993 0.098
C -1.442 -0.251 2.175 6.231 -4.814 -6.700
H -2.632 0.600 -1.810 0.006 -0.004 0.003
H -1.265 1.334 -1.039 -0.004 -0.003 0.008
H 0.259 -1.746 -0.123 -0.001 -0.004 -0.004
H 2.126 -1.162 -1.412 -0.002 -0.003 -0.004
H 0.913 -0.872 -2.655 0.003 0.005 0.015
H 2.698 1.094 -1.794 -0.001 -0.006 0.000
H 1.088 1.526 -2.335 -0.007 -0.002 0.008
H 1.541 2.226 0.282 -0.006 0.007 0.002
H 0.068 1.367 2.255 0.226 0.035 0.016
H 0.170 -0.646 3.670 0.225 0.019 0.018
H 0.353 -1.706 2.201 -0.319 -0.064 -0.033
H -1.836 -0.895 1.322 0.022 1.089 1.480
H -2.040 0.178 2.778 -3.980 2.975 4.174

**COC(O)(O)CC=O**

Energy above the relaxed shape: 4.295 eV

16
positions, forces
C -1.055 -1.660 0.717 -5.464 -3.416 0.280
O -0.130 -0.624 0.746 0.232 -4.447 2.986
C -0.393 0.283 -0.121 3.310 6.243 -2.656
O -0.304 -0.074 -1.458 4.046 -2.480 -0.922
O -1.562 0.945 0.030 -2.157 -0.331 -0.833
C 0.734 1.417 0.239 1.778 -5.767 -13.893
C 2.077 0.763 -0.128 -1.190 7.645 8.021
O 2.298 -0.077 -0.829 0.941 -8.077 -7.539
H -1.059 -2.536 1.539 0.818 2.772 -1.244
H -2.214 -1.267 0.686 2.797 -0.375 0.853
H -1.218 -2.300 -0.204 1.584 0.997 0.297
H 0.836 -0.524 -1.597 -4.474 2.136 1.013
H -1.967 0.747 -0.833 -0.512 0.503 0.557
H 0.587 1.605 1.083 -1.418 3.011 13.044
H 0.665 2.273 -0.392 -0.488 0.623 -0.525
H 2.959 1.089 0.431 0.196 0.964 0.558